**Isomers (computed, isolated molecules, 298.15 K, machine-learned potential, ±0.3 kcal/mol)**

C10H19FN6O3S

isomer	relative enthalpy (kcal/mol)
O=S(=O)(NCCNO)c1n[nH]nc1C[C@H]1CC[C@H](F)NC1	2.3
O=S(=O)(NCCNO)c1n[nH]nc1C[C@H]1CC[C@@H](F)NC1	0.0

C16H16N5P

isomer	relative enthalpy (kcal/mol)
C[C@H](C[P@@](C)c1cnnc(C#N)c1)c1cccc2nc[nH]c12	0.6
C[C@H](C[P@](C)c1cnnc(C#N)c1)c1cccc2nc[nH]c12	0.0

C11H14O2

isomer	relative enthalpy (kcal/mol)
COC[C@H](c1ccccc1)[C@@H]1CO1	54.7
CC(C)c1ccc2c(c1)O[C@H]2CO	46.8
COc1cccc(C=O)c1C(C)C	28.8
COc1ccc(CCC(C)=O)cc1	21.6
CCc1cccc(C(=O)CCO)c1	12.0
CC(C)(C)c1ccccc1C(=O)O	0.0